Computed conformers of CN1[C@H](CO)C[C@H](S(N)(=O)=O)C[C@]1(Cc1nccnn1)[N+](=O)[O-] (gas phase, atoms numbered as in the SMILES, hydrogens last, ±0.4 kJ/mol)

conformer	shape	ΔE (kJ/mol)
1	N2-C3-C4-O5 -67°; C3-C4-O5-H30 70°; C6-C7-S8-N9 -65°; C7-S8-N9-H34 115°; C12-C13-C14-C15 55°; hydrogen bond O5-H···O22 1.93 Å	0.0
2	N2-C3-C4-O5 -67°; C3-C4-O5-H30 68°; C6-C7-S8-N9 56°; C7-S8-N9-H34 121°; C12-C13-C14-C15 55°; hydrogen bond O5-H···O23 1.92 Å	4.8
3	N2-C3-C4-O5 -52°; C3-C4-O5-H30 35°; C6-C7-S8-N9 177°; C7-S8-N9-H34 115°; C12-C13-C14-C15 -33°; C1 on N2 equatorial; C4 on C3 equatorial; S8 on C7 equatorial; C14 on C13 axial; N21 on C13 equatorial; hydrogen bond O5-H···N2 2.21 Å	14.5